## Computed bond dissociation enthalpies (isolated molecules, 298.15 K, some bonds left out, ±1.9 kJ/mol)

### N#CCSSCC=O

| bond | radicals formed | bond dissociation enthalpy (kJ/mol) |
| --- | --- | --- |
| C-S | [CH2]C#N + O=CCS[S] | 211.6 |
| C-S | N#CCS[S] + [CH2]C=O | 222.2 |
| S-S | N#CC[S] + O=CC[S] | 280.5 |
| C-C | [CH2]SSCC#N + formyl radical ([CH]=O) | 323.3 |
| C-H | N#C[CH]SSCC=O + hydrogen atom ([H]) | 365.5 |
| C-H | N#CCSS[CH]C=O + hydrogen atom ([H]) | 365.8 |
| C-H | N#CCSSC[C]=O + hydrogen atom ([H]) | 371.4 |
| C-C | [C]#N + [CH2]SSCC=O | 468.8 |

### N#Cc1ccc(CSSCc2ccco2)cc1

| bond | radicals formed | bond dissociation enthalpy (kJ/mol) |
| --- | --- | --- |
| C-S | N#Cc1ccc(CS[S])cc1 + [CH2]c1ccco1 | 195.8 |
| C-S | [CH2]c1ccc(C#N)cc1 + [S]SCc1ccco1 | 206.8 |
| S-S | N#Cc1ccc(C[S])cc1 + [S]Cc1ccco1 | 296.4 |
| C-H | N#Cc1ccc(CSS[CH]c2ccco2)cc1 + hydrogen atom ([H]) | 345.9 |
| C-H | N#Cc1ccc([CH]SSCc2ccco2)cc1 + hydrogen atom ([H]) | 354.6 |
| C-C | N#Cc1cc[c]cc1 + [CH2]SSCc1ccco1 | 419.9 |
| C-C | [CH2]SSCc1ccc(C#N)cc1 + [c]1ccco1 | 454.0 |
| C-H | N#Cc1c[c]c(CSSCc2ccco2)cc1 + hydrogen atom ([H]) | 477.4 |
| C-H | N#Cc1[c]cc(CSSCc2ccco2)cc1 + hydrogen atom ([H]) | 478.7 |
| C-H | N#Cc1ccc(CSSCc2cc[c]o2)cc1 + hydrogen atom ([H]) | 502.3 |
| C-H | N#Cc1ccc(CSSCc2c[c]co2)cc1 + hydrogen atom ([H]) | 502.5 |
| C-H | N#Cc1ccc(CSSCc2[c]cco2)cc1 + hydrogen atom ([H]) | 504.2 |
| C-C | [C]#N + [c]1ccc(CSSCc2ccco2)cc1 | 562.4 |

### NCSSCC(N)=O

| bond | radicals formed | bond dissociation enthalpy (kJ/mol) |
| --- | --- | --- |
| C-S | [CH2]N + NC(=O)CS[S] | 229.5 |
| C-S | NCS[S] + [CH2]C(N)=O | 230.6 |
| S-S | NC[S] + NC(=O)C[S] | 276.2 |
| C-C | [CH2]SSCN + N[C]=O | 338.4 |
| C-N | amino radical ([NH2]) + [CH2]SSCC(N)=O | 345.2 |
| C-H | NCSS[CH]C(N)=O + hydrogen atom ([H]) | 376.5 |
| C-N | NCSSC[C]=O + amino radical ([NH2]) | 418.8 |
| N-H | [NH]CSSCC(N)=O + hydrogen atom ([H]) | 423.3 |
| N-H | [NH]C(=O)CSSCN + hydrogen atom ([H]) | 472.4 |